Electron affinities of radicals (computed, isolated molecules, 298.15 K, ±2 kJ/mol):

radical: anion, electron affinity (kJ/mol)
C=CC[C]1CCC(CC=C)C1=O: C=CC[C-]1CCC(CC=C)C1=O, 179.1
C=CC[C]1CCC(C(F)(F)F)C1=O: C=CC[C-]1CCC(C(F)(F)F)C1=O, 206.2
C=C[C]1CCC(c2ccncc2)C1=O: C=C[C-]1CCC(c2ccncc2)C1=O, 209.8
C=CC[C]1CCC(C#N)C1=O: C=CC[C-]1CCC(C#N)C1=O, 223.8
C=CC1CC[C](c2ccncc2)C1=O: C=CC1CC[C-](c2ccncc2)C1=O, 245.2
C=CCC1CC[C](C(F)(F)F)C1=O: C=CCC1CC[C-](C(F)(F)F)C1=O, 257.4
C=CCC1CC[C](C#N)C1=O: C=CCC1CC[C-](C#N)C1=O, 268.0